Isomers, computed (isolated molecules, 298.15 K):

C7H13F3N2 (±2 kJ/mol):

isomer: ΔH relative to the lowest isomer listed (kJ/mol)
- NC[C@@H]1CCC[C@H](C(F)(F)F)N1: 0
- NC[C@@H]1CCCCN1C(F)(F)F: 16
- CN(C)[C@@H]1CCN(C(F)(F)F)C1: 70
- CN(C)N1CC[C@@H](C(F)(F)F)C1: 149

C8H13NO3 (±0.9 kJ/mol):

- O=C(CCCO)O/N=C\C1CC1: 0
- O=C(CCCO)O/N=C/C1CC1: 1

C9H13NO3S2 (±3 kJ/mol):

- CSc1cccc(S(=O)(=O)NCCO)c1: 0
- CSCNS(=O)(=O)c1cccc(CO)c1: 10
- COc1cccc(S(=O)(=O)NCSC)c1: 33

C10H15N5O2S (±1.2 kJ/mol):

- O=C(N[C@@]12CCSCC[C@H]1CCO2)c1nnn[nH]1: 0
- O=C(N[C@@]12CCSCC[C@@H]1CCO2)c1nnn[nH]1: 4

C17H26O2S2 (±4 kJ/mol):

- C#C[C@@]12C[C@@]3(C(C)C)CC[C@@](C)(CO)O[C@H]3C[C@@H]1CSS2: 0
- O=S(=O)([C@@H]1CC[C@@H]2CC[C@@H]21)[C@H]1CC[C@]23CC[C@@H]2CCS[C@H]13: 4

C14H13NOS (±1.1 kJ/mol):

- Nc1ccc(/C=C/C(=O)Cc2cccs2)cc1: 0
- Nc1ccc(/C=C\C(=O)Cc2cccs2)cc1: 17

C11H13NO (±1 kJ/mol):

- N/C=C\[C@@H](C=O)Cc1ccccc1: 0
- N/C=C/[C@@H](C=O)Cc1ccccc1: 8

C5H11NOS (±0.8 kJ/mol):

- COC[C@@H]1C[N@@]1SC: 0
- COC[C@@H]1C[N@]1SC: 5